# Calculated bonds broken and formed (gas phase, 298.15 K, bond dissociation enthalpies in kJ/mol, machine-learned potential, ±2 kJ/mol)

CN=CCC1CO1 + N -> NCC1CO1 + C=NC: ΔH 57.4 kJ/mol
  broken: C-C in CN=CCC1CO1 365.7, N-H in N 448.6
  formed: C-N in NCC1CO1 351.4, C-H in C=NC 405.5

CN=CCC=O + BrBr -> O=CCBr + CN=CBr: ΔH -22.4 kJ/mol
  broken: C-C in CN=CCC=O 343.6, Br-Br in BrBr 192.5
  formed: C-Br in O=CCBr 256.4, C-Br in CN=CBr 302.1

CN=CCCC(=O)O + Br -> CN=CBr + CCC(=O)O: ΔH 16.7 kJ/mol
  broken: C-C in CN=CCCC(=O)O 380.4, Br-H in Br 364.7
  formed: C-Br in CN=CBr 302.1, C-H in CCC(=O)O 426.3

CN=CCCC(C)=O + Cl -> CC(=O)Cl + CCC=NC: ΔH 13.6 kJ/mol
  broken: C-C in CN=CCCC(C)=O 361.1, Cl-H in Cl 431.1
  formed: C-Cl in CC(=O)Cl 352.4, C-H in CCC=NC 426.2